Proton affinities, computed (gas phase, 298.15 K, from a machine-learned potential, ±1.9 kJ/mol)

NC(=O)C1COOC1:

{"ion_formed": "NC(=[OH+])C1COOC1", "atom": "O", "proton_affinity_kj_per_mol": 871}

NCC1COOC1:

{"ion_formed": "[NH3+]CC1COOC1", "atom": "N", "proton_affinity_kj_per_mol": 922}

O=C(O)C1COOC1:

{"ion_formed": "OC(=[OH+])C1COOC1", "atom": "O", "proton_affinity_kj_per_mol": 807}
{"ion_formed": "O=C(O)C1CO[OH+]C1", "atom": "O", "proton_affinity_kj_per_mol": 755}